Calculated positions (Å) and forces (kcal/mol/Å, ±0.2), one bond to hydrogen stretched or pressed. Atoms in the order of the SMILES, hydrogens last

molecule                           bond    relaxed length (Å)  length (Å)  force on H, away from its neighbour (kcal/mol/Å)  energy above the relaxed shape (kcal/mol)
CC(=O)[C@H](F)Cc1ccc(C(F)(F)F)cc1  C4–H20  1.090               1.308       -89.6                                             12.0
C/[N+]([O-])=C\CC(=O)O             C1–H11  1.087               0.957       148.5                                             8.5

## CC(=O)[C@H](F)Cc1ccc(C(F)(F)F)cc1

26
positions, forces
C -1.454 -1.640 1.810 -0.1 0.5 -0.9
C -0.844 -0.460 2.501 -1.6 1.9 5.1
O 0.060 -0.540 3.301 0.6 -0.6 -0.8
C -1.368 0.927 2.149 -26.1 36.1 62.9
F -2.492 0.824 1.340 4.2 1.4 5.0
C -0.304 1.749 1.433 -1.5 2.4 3.5
C 0.205 1.066 0.192 -1.1 -0.4 0.4
C -0.496 1.165 -1.010 -0.6 0.0 -0.4
C -0.058 0.491 -2.143 0.2 0.4 0.0
C 1.092 -0.287 -2.080 0.1 -0.5 0.4
C 1.543 -1.059 -3.283 -0.3 0.4 -0.2
F 1.039 -2.303 -3.287 -0.2 0.0 -0.1
F 1.155 -0.481 -4.425 0.0 -0.2 0.2
F 2.873 -1.182 -3.329 0.4 0.0 0.0
C 1.802 -0.394 -0.890 -0.1 0.4 0.0
C 1.358 0.283 0.239 0.4 -0.4 0.3
H -0.964 -2.547 2.148 0.0 0.3 0.1
H -1.340 -1.522 0.731 0.0 -0.2 0.1
H -2.524 -1.681 2.011 0.0 0.1 0.2
H -1.731 1.522 3.256 25.4 -41.3 -75.3
H -0.738 2.718 1.191 0.2 0.0 -0.2
H 0.510 1.905 2.140 0.0 0.1 0.0
H -1.392 1.768 -1.058 0.5 -0.3 0.1
H -0.602 0.576 -3.072 -0.2 0.0 -0.2
H 2.699 -0.995 -0.847 0.2 0.0 0.0
H 1.908 0.198 1.167 -0.2 0.0 -0.2

## C/[N+]([O-])=C\CC(=O)O

15
positions, forces
C 0.478 0.619 -1.707 41.2 120.3 62.7
N 1.481 0.306 -0.672 1.7 2.0 0.8
O 2.651 0.747 -0.889 0.3 -0.2 0.3
C 1.153 -0.387 0.386 -0.1 -0.3 0.3
C -0.219 -0.910 0.628 0.4 0.1 -0.1
C -1.194 0.109 1.177 0.3 1.9 0.1
O -1.049 1.302 1.168 -0.2 -1.3 0.0
O -2.295 -0.495 1.661 -0.4 -0.3 0.2
H 0.984 1.262 -2.415 0.2 1.8 1.3
H -0.365 1.132 -1.254 0.9 2.1 0.7
H 0.194 -0.188 -2.135 -43.9 -125.6 -65.9
H 1.953 -0.541 1.092 0.0 -0.1 0.1
H -0.674 -1.315 -0.279 -0.3 -0.2 -0.2
H -0.174 -1.740 1.331 -0.1 -0.2 -0.1
H -2.885 0.207 1.964 0.2 0.0 0.0